## Geometry and vibrations, calculated (gas phase, Å, at the energy minimum)

### C[Si](C)(C)O/C=C\Oc1ccccc1, C11H16O2Si

30
C11H16O2Si
C -1.093 1.968 1.564
H 3.378 0.881 -0.255
H -2.277 -1.159 0.967
C 1.015 -2.180 1.011
H 2.450 1.586 -1.578
C 2.385 0.937 -0.702
H 0.038 -0.124 -2.796
C -2.286 -0.093 1.138
C -2.290 2.667 1.516
H -0.501 -1.754 2.410
C -3.490 1.998 1.287
H 1.066 -3.218 1.312
O 1.900 -1.834 0.055
H -0.640 -0.266 -1.177
C 0.065 -0.712 -1.877
Si 1.799 -0.752 -1.208
O 0.128 -0.026 1.397
H -0.153 2.468 1.749
H 1.711 1.396 0.018
H -4.421 2.546 1.253
H -2.286 3.738 1.665
H 2.645 -2.449 -2.790
C 0.153 -1.378 1.636
H -4.405 0.095 0.912
H -0.282 -1.718 -2.118
C -1.098 0.589 1.376
C -3.480 0.623 1.099
C 2.968 -1.459 -2.467
H 3.028 -0.818 -3.347
H 3.972 -1.553 -2.052

Harmonic vibrations (cm^-1): 28, 38, 47, 75, 106, 122, 131, 148, 160, 180, 205, 214, 228, 258, 279, 325, 416, 420, 484, 514, 598, 607, 622, 678, 693, 699, 703, 704, 747, 767, 773, 779, 783, 840, 868, 872, 874, 892, 898, 912, 981, 999, 1016, 1042, 1065, 1099, 1170, 1178, 1189, 1268, 1288, 1292, 1296, 1324, 1337, 1354, 1414, 1453, 1460, 1461, 1465, 1469, 1479, 1492, 1530, 1639, 1650, 1729, 3030, 3031, 3032, 3107, 3108, 3114, 3119, 3129, 3141, 3185, 3185, 3192, 3203, 3206, 3209, 3214
Zero-point energy: 640 kJ/mol
Entropy at 298.15 K (vibrations below 60 cm^-1 counted as 60): 535.7 J/(mol K)
Rotational constants (GHz): 1.227, 0.341, 0.321

### C[Si](C)(C)O/C=C/c1ccc(C#N)cc1, C12H15NOSi

30
C12H15NOSi
C -2.602 -2.122 1.992
H -0.877 1.957 0.746
C 1.508 -0.408 -3.284
H 1.170 -1.326 -2.803
H 1.820 2.833 -3.488
N -4.584 -3.053 4.731
H 0.240 -0.603 -0.507
H 3.754 0.882 -0.233
C -1.845 -1.331 1.147
H -1.453 -1.766 0.238
C 2.619 2.427 -2.868
H -2.783 -3.160 1.755
C -2.180 0.553 2.599
C 0.074 0.456 -0.332
H 0.687 -0.021 -3.889
H -3.379 0.197 4.344
H -2.018 1.596 2.835
H 3.047 -0.723 -0.407
H 2.324 -0.676 -3.958
C -2.945 -0.228 3.451
C 3.409 0.145 -0.959
C -3.946 -2.391 4.026
H 3.487 2.255 -3.504
C -1.606 0.019 1.439
C -0.793 0.888 0.591
Si 2.081 0.858 -2.048
O 0.790 1.312 -1.091
H 2.886 3.179 -2.126
H 4.269 -0.174 -1.550
C -3.156 -1.574 3.154

Harmonic vibrations (cm^-1): 13, 25, 39, 61, 106, 114, 135, 154, 159, 164, 166, 187, 200, 210, 270, 288, 297, 334, 407, 434, 477, 496, 552, 558, 626, 657, 675, 696, 706, 722, 738, 767, 780, 802, 832, 847, 865, 870, 874, 877, 920, 944, 975, 987, 1037, 1130, 1182, 1200, 1226, 1251, 1295, 1296, 1301, 1306, 1326, 1344, 1375, 1443, 1454, 1458, 1459, 1467, 1469, 1476, 1548, 1600, 1656, 1704, 2276, 3029, 3030, 3035, 3109, 3111, 3117, 3118, 3119, 3125, 3130, 3176, 3185, 3191, 3208, 3210
Zero-point energy: 623 kJ/mol
Entropy at 298.15 K (vibrations below 60 cm^-1 counted as 60): 560.6 J/(mol K)
Rotational constants (GHz): 1.749, 0.169, 0.163

### C[Si](C)(C)O/C=C/c1ccc(Cl)cc1, C11H15ClOSi

29
C11H15ClOSi
Cl -4.814 4.420 -1.256
H 3.699 -3.509 1.011
H -2.107 3.841 -1.878
H 2.423 -1.983 -1.980
H -0.693 1.902 -1.351
C 2.869 -1.272 -1.284
C 3.005 -0.324 1.613
H 3.954 -1.375 -1.345
H -3.958 0.104 0.759
C -3.820 3.058 -0.860
H 2.244 -3.485 2.008
H -5.383 2.043 0.195
H 2.730 0.693 1.330
H 2.157 -4.034 0.333
O 0.614 -1.461 0.486
Si 2.276 -1.580 0.452
C -2.500 3.023 -1.293
C 2.626 -3.312 1.002
C -2.209 0.861 -0.225
C -0.069 -0.350 0.122
C -3.545 0.921 0.182
H 0.527 0.506 -0.182
H 2.616 -0.267 -1.624
H -1.933 -1.180 0.503
C -1.709 1.928 -0.982
C -1.405 -0.303 0.150
H 4.095 -0.382 1.607
C -4.353 2.008 -0.128
H 2.665 -0.491 2.635

Harmonic vibrations (cm^-1): 7, 24, 37, 57, 110, 127, 134, 154, 159, 170, 180, 204, 210, 264, 286, 288, 322, 368, 414, 431, 477, 519, 622, 643, 674, 686, 696, 705, 721, 767, 779, 792, 824, 834, 860, 869, 870, 875, 922, 939, 963, 978, 1032, 1120, 1124, 1179, 1199, 1245, 1294, 1295, 1298, 1300, 1321, 1338, 1374, 1436, 1454, 1458, 1459, 1467, 1469, 1476, 1532, 1611, 1644, 1708, 3028, 3029, 3035, 3108, 3110, 3116, 3117, 3119, 3124, 3132, 3174, 3181, 3187, 3210, 3211
Zero-point energy: 602 kJ/mol
Entropy at 298.15 K (vibrations below 60 cm^-1 counted as 60): 551.2 J/(mol K)
Rotational constants (GHz): 1.762, 0.160, 0.154

### C[Si](C)(C)O/C=C/c1ccc(F)cc1, C11H15FOSi

29
C11H15FOSi
H 0.723 -0.134 0.012
H 1.484 -2.670 0.300
C 1.096 2.109 -3.381
C -1.240 -2.581 3.256
H 1.317 -3.858 1.587
C 0.363 3.227 -3.738
F 0.818 4.014 -4.729
H 0.874 -0.114 3.636
H -1.693 -1.816 3.887
Si -0.003 -1.836 2.099
C 0.619 1.295 -2.363
C -0.571 1.596 -1.689
H -0.771 -3.320 3.907
H 2.010 -0.407 2.319
C 0.774 -3.118 0.997
H 1.897 -1.552 3.651
C -0.349 -0.039 0.162
C -1.092 0.776 -0.592
H 0.016 -3.642 0.414
H -2.037 -3.077 2.702
C 1.315 -0.889 3.009
C -0.828 3.549 -3.117
H -1.377 4.425 -3.429
H -2.146 0.862 -0.359
O -0.886 -0.779 1.162
H 1.172 0.402 -2.107
H -2.213 2.971 -1.594
C -1.286 2.727 -2.095
H 2.012 1.880 -3.906

Harmonic vibrations (cm^-1): 6, 26, 41, 67, 123, 132, 136, 152, 157, 175, 187, 206, 224, 282, 294, 310, 385, 404, 422, 458, 522, 537, 629, 646, 674, 695, 705, 724, 756, 766, 779, 824, 826, 830, 860, 868, 872, 877, 924, 937, 957, 972, 1033, 1112, 1173, 1182, 1240, 1267, 1293, 1294, 1299, 1304, 1320, 1335, 1373, 1444, 1454, 1458, 1459, 1467, 1469, 1476, 1552, 1635, 1658, 1709, 3029, 3030, 3035, 3109, 3111, 3117, 3118, 3120, 3125, 3131, 3174, 3185, 3189, 3215, 3216
Zero-point energy: 606 kJ/mol
Entropy at 298.15 K (vibrations below 60 cm^-1 counted as 60): 540.6 J/(mol K)
Rotational constants (GHz): 1.814, 0.198, 0.189